# Computed bonds broken and formed (isolated molecules, 298.15 K, bond dissociation enthalpies in kJ/mol, from a machine-learned potential, ±2 kJ/mol)

OB(O)c1csc(S)c1 + chloromethane (CCl) → methane (C) + OB(O)c1csc(S)c1Cl
Broken: H-C in OB(O)c1csc(S)c1 480, C-Cl in chloromethane (CCl) 350
Formed: H-C in methane (C) 438, C-Cl in OB(O)c1csc(S)c1Cl 415
ΔH = 830 - 853 = -23 kJ/mol